# Bond strengths, computed (gas phase, 298.15 K, machine-learned potential, ±2 kJ/mol)

## Cc1ccc(CBc2cccs2)cc1

{"bond": "C-C", "radicals_formed": "methyl radical, [CH3] + B(Cc1cc[c]cc1)c1cccs1", "bond_dissociation_enthalpy_kj_per_mol": 432.1}
{"bond": "C-C", "radicals_formed": "Cc1cc[c]cc1 + [CH2]Bc1cccs1", "bond_dissociation_enthalpy_kj_per_mol": 400.7}
{"bond": "C-B", "radicals_formed": "[CH2]c1ccc(C)cc1 + [BH]c1cccs1", "bond_dissociation_enthalpy_kj_per_mol": 382.7}
{"bond": "C-B", "radicals_formed": "[BH]Cc1ccc(C)cc1 + [c]1cccs1", "bond_dissociation_enthalpy_kj_per_mol": 547.8}
{"bond": "C-H", "radicals_formed": "[CH2]c1ccc(CBc2cccs2)cc1 + hydrogen atom, [H]", "bond_dissociation_enthalpy_kj_per_mol": 372.8}
{"bond": "C-H", "radicals_formed": "Cc1[c]cc(CBc2cccs2)cc1 + hydrogen atom, [H]", "bond_dissociation_enthalpy_kj_per_mol": 469.6}
{"bond": "C-H", "radicals_formed": "Cc1c[c]c(CBc2cccs2)cc1 + hydrogen atom, [H]", "bond_dissociation_enthalpy_kj_per_mol": 470.1}
{"bond": "C-H", "radicals_formed": "Cc1ccc([CH]Bc2cccs2)cc1 + hydrogen atom, [H]", "bond_dissociation_enthalpy_kj_per_mol": 338.2}
{"bond": "B-H", "radicals_formed": "Cc1ccc(C[B]c2cccs2)cc1 + hydrogen atom, [H]", "bond_dissociation_enthalpy_kj_per_mol": 435.4}
{"bond": "C-H", "radicals_formed": "Cc1ccc(CBc2[c]ccs2)cc1 + hydrogen atom, [H]", "bond_dissociation_enthalpy_kj_per_mol": 481.0}
{"bond": "C-H", "radicals_formed": "Cc1ccc(CBc2c[c]cs2)cc1 + hydrogen atom, [H]", "bond_dissociation_enthalpy_kj_per_mol": 483.8}
{"bond": "C-H", "radicals_formed": "Cc1ccc(CBc2cc[c]s2)cc1 + hydrogen atom, [H]", "bond_dissociation_enthalpy_kj_per_mol": 487.4}

## COC(=O)c1cnc[nH]1

{"bond": "C-O", "radicals_formed": "methyl radical, [CH3] + [O]C(=O)c1cnc[nH]1", "bond_dissociation_enthalpy_kj_per_mol": 377.0}
{"bond": "C-O", "radicals_formed": "methoxy radical, C[O] + O=[C]c1cnc[nH]1", "bond_dissociation_enthalpy_kj_per_mol": 423.0}
{"bond": "C-C", "radicals_formed": "CO[C]=O + [c]1cnc[nH]1", "bond_dissociation_enthalpy_kj_per_mol": 492.1}
{"bond": "C-H", "radicals_formed": "[CH2]OC(=O)c1cnc[nH]1 + hydrogen atom, [H]", "bond_dissociation_enthalpy_kj_per_mol": 415.7}
{"bond": "C-H", "radicals_formed": "COC(=O)c1[c]nc[nH]1 + hydrogen atom, [H]", "bond_dissociation_enthalpy_kj_per_mol": 493.5}
{"bond": "C-H", "radicals_formed": "COC(=O)c1cn[c][nH]1 + hydrogen atom, [H]", "bond_dissociation_enthalpy_kj_per_mol": 491.1}
{"bond": "N-H", "radicals_formed": "COC(=O)C1=CN=C[N]1 + hydrogen atom, [H]", "bond_dissociation_enthalpy_kj_per_mol": 424.2}